# Geometry (calculated, gas phase, Å, at the energy minimum)

## COC(=O)[C@H]([C@@H](O)CO)N(C(=O)c1nn[nH]n1)c1cnon1, C9H11N7O6

Rotational constants (GHz): 0.331, 0.244, 0.222

33
COC(=O)[C@H]([C@@H](O)CO)N(C(=O)c1nn[nH]n1)c1cnon1 C9H11N7O6
C -0.848 3.211 1.739
O -0.388 2.121 0.923
C -1.118 1.015 1.009
O -2.129 0.908 1.658
C -0.573 -0.095 0.116
C -1.113 -1.462 0.564
O -2.504 -1.496 0.290
C -0.505 -2.606 -0.221
O -1.096 -3.827 0.163
N 0.881 -0.028 -0.018
C 1.522 0.467 -1.139
O 2.700 0.740 -1.159
C 0.716 0.637 -2.385
N 0.775 1.771 -3.122
N 0.050 1.545 -4.184
N -0.401 0.312 -4.057
N -0.023 -0.306 -2.953
C 1.635 -0.187 1.144
C 3.041 -0.326 1.337
N 3.260 -0.486 2.608
O 2.038 -0.449 3.216
N 1.041 -0.261 2.302
H -0.154 4.021 1.553
H -0.831 2.916 2.785
H -1.858 3.489 1.454
H -0.999 0.078 -0.869
H -0.935 -1.611 1.629
H -2.918 -0.875 0.900
H -0.635 -2.417 -1.291
H 0.560 -2.690 -0.012
H -2.047 -3.680 0.152
H -0.984 -0.123 -4.754
H 3.840 -0.303 0.623

## COC(=O)[C@](C)(Br)[C@H]1C[C@](CO)(OC(F)(F)F)[C@H]1C(N)=O, C11H15BrF3NO5

Rotational constants (GHz): 0.354, 0.178, 0.157

36
COC(=O)[C@](C)(Br)[C@H]1C[C@](CO)(OC(F)(F)F)[C@H]1C(N)=O C11H15BrF3NO5
C 2.050 -2.593 3.347
O 1.067 -2.488 2.308
C 1.304 -1.538 1.411
O 2.236 -0.770 1.477
C 0.261 -1.517 0.299
C -1.149 -1.694 0.833
Br 0.704 -3.113 -0.786
C 0.507 -0.336 -0.626
C -0.361 -0.228 -1.894
C -0.743 1.228 -1.542
C -2.244 1.495 -1.525
O -2.963 0.556 -0.769
O -0.259 2.314 -2.372
C 0.753 2.137 -3.219
F 1.137 3.324 -3.659
F 0.425 1.397 -4.284
F 1.818 1.543 -2.654
C 0.080 1.129 -0.228
C -0.531 1.444 1.122
N 0.357 1.418 2.139
O -1.707 1.725 1.309
H 3.031 -2.771 2.916
H 1.736 -3.433 3.955
H 2.074 -1.680 3.935
H -1.382 -0.898 1.541
H -1.872 -1.649 0.023
H -1.237 -2.646 1.347
H 1.566 -0.338 -0.867
H 0.163 -0.400 -2.826
H -1.253 -0.850 -1.867
H -2.581 1.415 -2.559
H -2.419 2.516 -1.183
H -2.840 0.839 0.148
H 0.957 1.769 -0.318
H 0.015 1.601 3.065
H 1.298 1.093 2.004

## COC(=O)C(C)(C)c1cncn1[C@H](CO)O[C@H]1Cc2nsnc2N1, C14H19N5O4S

Rotational constants (GHz): 0.385, 0.150, 0.139

43
COC(=O)C(C)(C)c1cncn1[C@H](CO)O[C@H]1Cc2nsnc2N1 C14H19N5O4S
C 2.512 2.533 -0.286
O 2.582 1.103 -0.134
C 1.837 0.409 -0.995
O 1.174 0.926 -1.865
C 1.908 -1.092 -0.740
C 3.373 -1.520 -0.916
C 1.047 -1.809 -1.783
C 1.450 -1.452 0.653
C 1.854 -2.499 1.439
N 1.083 -2.602 2.574
C 0.222 -1.622 2.484
N 0.377 -0.890 1.338
C -0.320 0.359 1.093
C -0.028 1.384 2.172
O -0.518 2.650 1.796
O -1.711 0.182 1.062
C -2.190 -0.449 -0.133
C -3.722 -0.521 0.030
C -4.140 0.727 -0.682
N -5.221 1.449 -0.779
S -4.850 2.673 -1.829
N -3.273 2.274 -2.164
C -3.050 1.196 -1.465
N -1.973 0.348 -1.326
H 3.227 2.930 0.424
H 2.773 2.815 -1.302
H 1.508 2.882 -0.055
H 4.009 -1.062 -0.163
H 3.450 -2.603 -0.835
H 3.725 -1.232 -1.906
H 1.385 -1.569 -2.789
H -0.001 -1.525 -1.709
H 1.123 -2.883 -1.623
H 2.651 -3.194 1.247
H -0.545 -1.388 3.202
H 0.016 0.766 0.145
H 1.050 1.475 2.288
H -0.456 1.045 3.120
H -1.468 2.569 1.674
H -1.710 -1.422 -0.226
H -4.118 -1.404 -0.472
H -3.989 -0.557 1.082
H -1.049 0.601 -1.647

## COC(=O)[C@](C)(CN)C[P@@](CCl)c1nc(Cl)no1, C9H14Cl2N3O3P

Rotational constants (GHz): 0.536, 0.176, 0.157

32
COC(=O)[C@](C)(CN)C[P@@](CCl)c1nc(Cl)no1 C9H14Cl2N3O3P
C 0.802 2.762 -2.085
O -0.005 1.604 -1.821
C 0.688 0.500 -1.508
O 1.894 0.466 -1.487
C -0.211 -0.659 -1.106
C 0.458 -1.976 -1.482
C -1.587 -0.554 -1.781
N -1.462 -0.472 -3.232
C -0.441 -0.543 0.413
P 1.011 -0.905 1.490
C 1.962 0.668 1.591
Cl 0.994 2.166 1.698
C 0.113 -0.731 3.067
N -1.135 -1.005 3.314
C -1.198 -0.787 4.663
Cl -2.625 -0.993 5.550
N -0.093 -0.407 5.238
O 0.804 -0.373 4.159
H 1.478 2.568 -2.913
H 1.375 3.022 -1.199
H 0.101 3.551 -2.333
H -0.099 -2.804 -1.040
H 0.455 -2.089 -2.563
H 1.484 -2.019 -1.127
H -2.139 0.283 -1.345
H -2.129 -1.468 -1.532
H -1.328 0.490 -3.512
H -2.302 -0.801 -3.683
H -1.181 -1.292 0.709
H -0.855 0.434 0.669
H 2.587 0.746 0.707
H 2.585 0.621 2.481

## COC(=O)[C@](C)(OC(N)=O)[C@]1(OC)OCO[C@@H]1N(NCN)P(C)C, C12H25N4O7P

Rotational constants (GHz): 0.289, 0.204, 0.193

49
COC(=O)[C@](C)(OC(N)=O)[C@]1(OC)OCO[C@@H]1N(NCN)P(C)C C12H25N4O7P
C 2.850 -2.489 -2.472
O 2.848 -1.797 -1.219
C 1.658 -1.332 -0.857
O 0.675 -1.367 -1.555
C 1.675 -0.650 0.520
C 3.003 -0.780 1.248
O 0.635 -1.177 1.343
C 0.587 -2.518 1.464
N -0.320 -2.860 2.415
O 1.232 -3.293 0.797
C 1.353 0.835 0.261
O 2.398 1.270 -0.602
C 2.137 1.700 -1.929
O 1.476 1.535 1.460
C 0.906 2.805 1.234
O 0.041 2.687 0.118
C -0.031 1.300 -0.252
N -1.232 0.655 0.198
N -2.310 0.825 -0.718
C -2.267 -0.152 -1.796
N -3.363 0.178 -2.686
P -1.699 0.764 1.863
C -2.978 -0.543 1.864
C -2.822 2.217 1.883
H 2.173 -3.337 -2.422
H 2.538 -1.824 -3.273
H 3.871 -2.818 -2.620
H 3.251 -1.832 1.358
H 3.790 -0.286 0.687
H 2.906 -0.312 2.224
H -0.308 -3.816 2.714
H -0.605 -2.153 3.067
H 3.113 1.935 -2.345
H 1.515 2.595 -1.949
H 1.678 0.914 -2.532
H 0.356 3.086 2.132
H 1.679 3.536 0.993
H -0.066 1.263 -1.335
H -2.300 1.763 -1.112
H -1.339 -0.123 -2.373
H -2.320 -1.137 -1.326
H -3.293 -0.345 -3.547
H -4.250 -0.048 -2.255
H -3.482 -0.536 2.831
H -3.707 -0.360 1.075
H -2.515 -1.516 1.713
H -3.593 2.137 1.118
H -2.250 3.131 1.729
H -3.295 2.268 2.865

## COC(=O)[C@](C)(Oc1cnc(CO)[nH]1)[C@H](C)[C@H](O)CC=O, C13H20N2O6

Rotational constants (GHz): 0.474, 0.216, 0.212

41
COC(=O)[C@](C)(Oc1cnc(CO)[nH]1)[C@H](C)[C@H](O)CC=O C13H20N2O6
C 3.220 -0.940 -1.407
O 1.862 -1.330 -1.164
C 0.948 -0.418 -1.481
O 1.200 0.622 -2.040
C -0.456 -0.944 -1.165
C -0.780 -1.945 -2.272
O -1.443 0.080 -1.359
C -1.448 1.193 -0.593
C -2.247 1.578 0.445
N -1.931 2.872 0.813
C -0.972 3.254 0.003
C -0.344 4.610 0.068
O -0.876 5.334 1.148
N -0.645 2.278 -0.880
C -0.514 -1.625 0.216
C -1.908 -2.163 0.529
C -0.023 -0.772 1.413
O 0.874 0.273 1.045
C 0.715 -1.653 2.423
C 2.046 -2.104 1.882
O 2.283 -3.242 1.548
H 3.447 -0.040 -0.841
H 3.375 -0.752 -2.466
H 3.822 -1.775 -1.067
H -0.640 -1.471 -3.242
H -1.819 -2.251 -2.190
H -0.133 -2.816 -2.198
H -3.028 1.020 0.929
H -0.526 5.144 -0.869
H 0.739 4.516 0.189
H -1.576 4.784 1.522
H 0.103 2.236 -1.557
H 0.167 -2.473 0.122
H -2.195 -2.968 -0.143
H -1.934 -2.562 1.543
H -2.655 -1.374 0.458
H -0.893 -0.335 1.905
H 0.362 1.080 0.953
H 0.122 -2.533 2.667
H 0.888 -1.067 3.328
H 2.814 -1.320 1.790